Isomers, computed (isolated molecules, 298.15 K, ±0.2 kcal/mol):

C8H13NO2:

isomer: relative enthalpy (kcal/mol)
C=CC[C@H](O)/C=C/C(=O)CN: 0.1
C=CC[C@H](O)/C=C\C(=O)CN: 0.0

C10H12O2:

C#CCCOC(=O)/C=C\CC=C: 1.7
C#CCCOC(=O)/C=C/CC=C: 0.0